Weakest bonds, computed (isolated molecules, 298.15 K, ±2 kJ/mol)

| molecule | weakest bond | bond dissociation enthalpy (kJ/mol) |
| --- | --- | --- |
| O=C(Cc1ccc([N+](=O)[O-])cc1)OO[N+](=O)[O-] | N-O | 121.3 |
| COOc1ncccc1C(=O)OC | O-O | 97.4 |
| O=C(OO)C1CC(S)CO1 | O-O | 192.4 |
| CC(=O)C1CCCC1O[N+](=O)[O-] | N-O | 174.8 |
| O=C1CC(Cl)CN1[N+](=O)[O-] | N-N | 190.6 |
| CN(COC(F)(F)F)[N+](=O)[O-] | N-N | 196.2 |
| OOCC=Cc1ccc(Cl)cc1 | O-O | 187.8 |
| COOC(=O)Cc1ccc(F)cc1 | O-O | 154.4 |
| OCCCCOO | O-O | 187.3 |
| O=C(CN[N+](=O)[O-])NCBr | N-N | 193.8 |
| CC(CCN)C(=O)OO | O-O | 190.0 |